Relaxed molecules, calculated positions (Å). Atoms in no particular order

atom x y z
C1 1.841 -2.265 -0.499
C2 -2.510 1.649 -0.464
H3 -2.890 2.552 -0.920
C4 -1.415 -0.583 -0.618
H5 0.444 -1.098 1.766
H6 -1.536 -0.590 0.463
H7 1.105 2.743 0.021
H8 -0.166 -2.754 -2.600
H9 1.092 3.779 2.279
C10 0.061 -0.772 -0.950
H11 -1.946 -1.454 -1.003
C12 0.578 -0.034 1.879
O13 0.450 -1.980 -0.373
H14 -1.875 0.806 -2.272
C15 -0.310 -1.778 -3.064
H16 2.434 -1.557 0.079
C17 0.959 2.145 0.908
H18 0.401 -0.074 4.010
C19 -1.960 0.683 -1.197
H20 -2.583 1.563 0.612
C21 0.557 0.553 3.143
C22 0.770 0.772 0.761
C23 0.947 2.712 2.173
H24 1.976 -3.267 -0.105
H25 0.158 -1.769 -4.043
H26 0.725 2.363 4.284
H27 2.155 -2.228 -1.541
H28 -1.379 -1.590 -3.183
O29 0.856 0.308 -0.528
C30 0.740 1.920 3.299
O31 0.321 -0.751 -2.321

Bonds of each atom but hydrogen, with their lengths:
C1: O13 1.425, H16 1.089, H24 1.085, H27 1.089
C2: H3 1.081, C19 1.332, H20 1.082
C4: H6 1.088, C10 1.525, H11 1.090, C19 1.495
C10: C4 1.525, O13 1.394, O29 1.406, O31 1.396
C12: H5 1.078, C21 1.394, C22 1.392
O13: C1 1.425, C10 1.394
C15: H8 1.090, H25 1.085, H28 1.092, O31 1.416
C17: H7 1.080, C22 1.394, C23 1.386
C19: C2 1.332, C4 1.495, H14 1.085
C21: C12 1.394, H18 1.081, C30 1.388
C22: C12 1.392, C17 1.394, O29 1.373
C23: H9 1.082, C17 1.386, C30 1.392
O29: C10 1.406, C22 1.373
C30: C21 1.388, C23 1.392, H26 1.080
O31: C10 1.396, C15 1.416

Double bond: C2=C19
Aromatic bonds: C12:C21, C12:C22, C17:C22, C17:C23, C21:C30, C23:C30

SMILES: C=CCC(OC)(OC)Oc1ccccc1

Atoms in the order of the SMILES: C2, C19, C4, C10, O31, C15, O13, C1, O29, C22, C17, C23, C30, C21, C12

---

atom x y z
H1 0.326 -3.891 -1.108
C2 1.209 0.205 -0.067
H3 0.180 -1.694 -0.092
C4 -4.328 3.929 0.486
C5 -2.191 3.008 0.299
H6 2.191 0.668 -0.112
C7 2.277 -3.451 -0.329
O8 -2.695 1.910 0.272
H9 4.383 -3.560 -0.477
H10 -4.765 4.917 0.567
H11 -0.872 0.555 0.093
C12 -0.757 3.333 0.223
C13 0.971 -4.188 -0.280
H14 -4.572 3.326 1.356
H15 0.435 -3.969 0.644
C16 2.266 -1.997 -0.253
H17 3.233 -1.507 -0.294
O18 -2.916 4.140 0.408
H19 3.488 -5.179 -0.500
H20 1.246 2.816 0.066
H21 -4.684 3.422 -0.407
C22 3.447 -4.101 -0.441
C23 1.160 -1.233 -0.137
C24 0.116 0.991 0.048
C25 0.235 2.426 0.112
H26 1.134 -5.261 -0.338
H27 -0.518 4.386 0.262

Bonds of each atom but hydrogen, with their lengths:
C2: H6 1.087, C23 1.441, C24 1.351
C4: H10 1.083, H14 1.086, O18 1.430, H21 1.087
C5: O8 1.208, C12 1.472, O18 1.349
C7: C13 1.500, C16 1.456, C22 1.343
O8: C5 1.208
C12: C5 1.472, C25 1.349, H27 1.080
C13: H1 1.091, C7 1.500, H15 1.090, H26 1.087
C16: C7 1.456, H17 1.085, C23 1.349
O18: C4 1.430, C5 1.349
C22: C7 1.343, H9 1.082, H19 1.080
C23: C2 1.441, H3 1.084, C16 1.349
C24: C2 1.351, H11 1.081, C25 1.441
C25: C12 1.349, H20 1.085, C24 1.441

Double bonds: C2=C24, C5=O8, C7=C22, C12=C25, C16=C23

SMILES: C=C(C)/C=C/C=C/C=C\C(=O)OC

Atoms in the order of the SMILES: C22, C7, C13, C16, C23, C2, C24, C25, C12, C5, O8, O18, C4

---

atom x y z
C1 0.238 -1.840 0.943
S2 -1.082 -3.412 -0.888
C3 -0.630 4.584 -0.380
H4 -1.879 -2.190 0.946
C5 1.425 1.548 0.231
C6 1.070 2.833 -0.141
C7 -0.835 1.102 0.912
C8 -1.205 2.386 0.538
H9 2.450 1.223 0.114
H10 1.806 3.512 -0.545
O11 0.780 -2.993 1.417
H12 -2.222 2.724 0.674
H13 0.319 -3.652 -2.773
H14 1.898 -0.785 1.571
H15 1.154 -2.739 -1.500
H16 -0.080 -1.945 -2.509
C17 -0.254 3.255 0.004
H18 -1.323 -1.088 -0.322
H19 0.345 -3.726 0.955
N20 -0.935 5.657 -0.691
H21 -1.570 0.453 1.368
C22 -1.076 -1.989 0.233
C23 0.917 -0.696 1.121
C24 0.480 0.650 0.744
C25 0.209 -2.873 -2.022

Bonds of each atom but hydrogen, with their lengths:
C1: O11 1.359, C22 1.501, C23 1.342
S2: C22 1.812, C25 1.801
C3: C17 1.434, N20 1.158
C5: C6 1.384, H9 1.082, C24 1.401
C6: C5 1.384, H10 1.080, C17 1.397
C7: C8 1.388, H21 1.081, C24 1.401
C8: C7 1.388, H12 1.080, C17 1.395
O11: C1 1.359, H19 0.970
C17: C3 1.434, C6 1.397, C8 1.395
N20: C3 1.158
C22: C1 1.501, S2 1.812, H4 1.093, H18 1.087
C23: C1 1.342, H14 1.083, C24 1.465
C24: C5 1.401, C7 1.401, C23 1.465
C25: S2 1.801, H13 1.088, H15 1.088, H16 1.087

Double bond: C1=C23
Triple bond: C3#N20
Aromatic bonds: C5:C6, C5:C24, C6:C17, C7:C8, C7:C24, C8:C17

SMILES: CSC/C(O)=C\c1ccc(C#N)cc1

Atoms in the order of the SMILES: C25, S2, C22, C1, O11, C23, C24, C5, C6, C17, C3, N20, C8, C7

---

atom x y z
H1 3.169 -2.220 -0.378
C2 2.149 0.864 -1.367
H3 -2.906 -0.108 2.388
S4 -1.667 -1.424 0.879
H5 -1.841 -2.201 -1.316
C6 -1.566 -1.235 -0.898
N7 3.707 -0.685 -2.473
H8 0.219 1.572 2.175
C9 1.086 0.247 0.719
H10 -0.538 -0.990 -1.158
C11 0.112 0.544 1.826
C12 2.633 -1.284 -0.346
H13 0.762 2.103 -0.307
H14 -3.606 0.710 0.099
H15 1.622 -1.679 1.498
O16 -1.621 1.296 0.410
O17 4.279 -1.763 -2.438
H18 0.286 -0.121 2.670
C19 2.801 -0.360 -1.362
H20 -3.045 2.206 -0.684
O21 -3.114 -1.585 1.244
H22 -2.243 -0.459 -1.238
C23 1.770 -0.968 0.696
O24 3.830 0.142 -3.362
C25 -3.003 1.609 0.221
C26 1.291 1.161 -0.318
C27 -1.344 0.381 1.418
H28 -3.381 2.184 1.062
O29 -2.155 0.507 2.519
H30 2.316 1.556 -2.177

Bonds of each atom but hydrogen, with their lengths:
C2: C19 1.387, C26 1.387, H30 1.078
S4: C6 1.790, O21 1.501, C27 1.911
C6: S4 1.790, H5 1.088, H10 1.088, H22 1.084
N7: O17 1.221, C19 1.470, O24 1.220
C9: C11 1.504, C23 1.394, C26 1.397
C11: H8 1.091, C9 1.504, H18 1.089, C27 1.521
C12: H1 1.079, C19 1.384, C23 1.389
O16: C25 1.430, C27 1.389
O17: N7 1.221
C19: C2 1.387, N7 1.470, C12 1.384
O21: S4 1.501
C23: C9 1.394, C12 1.389, H15 1.082
O24: N7 1.220
C25: H14 1.089, O16 1.430, H20 1.085, H28 1.087
C26: C2 1.387, C9 1.397, H13 1.080
C27: S4 1.911, C11 1.521, O16 1.389, O29 1.373
O29: H3 0.979, C27 1.373

Double bonds: S4=O21, N7=O17
Aromatic bonds: C2:C19, C2:C26, C9:C23, C9:C26, C12:C19, C12:C23

SMILES: CO[C@](O)(Cc1ccc([N+](=O)[O-])cc1)[S@](C)=O

Atoms in the order of the SMILES: C25, O16, C27, O29, C11, C9, C23, C12, C19, N7, O17, O24, C2, C26, S4, C6, O21

---

atom x y z
H1 -0.571 -1.570 -0.938
H2 -2.234 0.287 -1.187
C3 0.936 -0.935 1.255
H4 -0.963 1.376 -1.674
C5 -1.421 -0.112 -3.081
C6 -0.056 -0.087 0.478
O7 0.588 -1.999 1.718
N8 -0.699 0.894 0.961
C9 -1.523 -0.497 -4.218
C10 -0.515 1.260 2.355
H11 -0.169 2.291 2.401
H12 2.762 -0.292 0.365
C13 -0.257 -0.523 -0.946
H14 2.334 0.576 1.827
H15 -1.486 1.222 2.845
C16 -1.272 0.331 -1.697
H17 2.949 -1.099 1.943
H18 -1.623 -0.830 -5.221
H19 0.174 0.622 2.916
C20 2.340 -0.411 1.364
H21 0.705 -0.504 -1.467

Bonds of each atom but hydrogen, with their lengths:
C3: C6 1.519, O7 1.211, C20 1.503
C5: C9 1.205, C16 1.461
C6: C3 1.519, N8 1.269, C13 1.503
O7: C3 1.211
N8: C6 1.269, C10 1.453
C9: C5 1.205, H18 1.062
C10: N8 1.453, H11 1.088, H15 1.088, H19 1.094
C13: H1 1.093, C6 1.503, C16 1.524, H21 1.094
C16: H2 1.090, H4 1.090, C5 1.461, C13 1.524
C20: C3 1.503, H12 1.091, H14 1.090, H17 1.086

Double bonds: C3=O7, C6=N8
Triple bond: C5#C9

SMILES: C#CCC/C(=N/C)C(C)=O

Atoms in the order of the SMILES: C9, C5, C16, C13, C6, N8, C10, C3, C20, O7

---

atom x y z
O1 0.940 0.571 -0.817
H2 0.877 1.520 1.514
C3 -1.156 1.240 0.959
H4 -1.988 -0.257 -0.317
O5 0.145 -1.502 -1.141
H6 -1.070 -0.916 1.035
H7 1.132 -2.752 -2.375
H8 2.188 -1.606 -1.503
C9 1.247 -1.731 -2.030
C10 -1.094 -0.120 0.288
H11 -0.115 0.780 2.767
H12 -0.286 2.520 2.424
C13 0.114 -0.277 -0.601
H14 1.207 -1.034 -2.863
C15 -0.104 1.544 1.988
O16 -2.036 2.020 0.674

Bonds of each atom but hydrogen, with their lengths:
O1: C13 1.203
C3: C10 1.518, C15 1.503, O16 1.210
O5: C9 1.434, C13 1.339
C9: O5 1.434, H7 1.084, H8 1.086, H14 1.087
C10: C3 1.518, H4 1.088, H6 1.092, C13 1.508
C13: O1 1.203, O5 1.339, C10 1.508
C15: H2 1.090, C3 1.503, H11 1.091, H12 1.084
O16: C3 1.210

Double bonds: O1=C13, C3=O16

SMILES: COC(=O)CC(C)=O

Atoms in the order of the SMILES: C9, O5, C13, O1, C10, C3, C15, O16